**Reaction enthalpies from bond strengths (computed, gas phase, 298.15 K, bond dissociation enthalpies in kJ/mol, ±2 kJ/mol)**

C=CCC(O)C(O)CC(F)(F)F + N (ammonia) → NF + C=CCC(O)C(O)CC(F)F
Broken: F-C in C=CCC(O)C(O)CC(F)(F)F 531.1, N-H in N (ammonia) 448.6
Formed: F-N in NF 291.8, C-H in C=CCC(O)C(O)CC(F)F 428.0
ΔH = 979.7 - 719.8 = 259.9 kJ/mol

NC=CC(=O)CC1CCC1 + OO (hydrogen peroxide) → O=C(C=CO)CC1CCC1 + NO (hydroxylamine)
Broken: C-N in NC=CC(=O)CC1CCC1 465.2, O-O in OO (hydrogen peroxide) 209.5
Formed: C-O in O=C(C=CO)CC1CCC1 499.3, N-O in NO (hydroxylamine) 265.9
ΔH = 674.7 - 765.2 = -90.5 kJ/mol